# Calculated tautomers (isolated molecules, 298.15 K, from a machine-learned potential, ±0.02 eV)

tautomer A: tautomer B, ΔH (A to B) (eV), ΔG (A to B) (eV)
C=CCC=CCC(=N)O: C=CCC=CCC(N)=O, -0.483, -0.499
C=CCC=CC=C(N)O: C=CCC=CCC(N)=O, -0.825, -0.821
C=C(O)CC=CCC(=O)OO: CC(=O)CC=CCC(=O)OO, -0.499, -0.534
C=C(O)CC=CC=C(O)OO: CC(=O)CC=CCC(=O)OO, -1.463, -1.482
CC(O)=CC=CCC(=O)OO: CC(=O)CC=CCC(=O)OO, -0.259, -0.288
C=C(O)C=CCCC(=O)OO: CC(=O)CC=CCC(=O)OO, -0.327, -0.386
C=C(O)C=CCCC(C)C: CC(=O)CC=CCC(C)C, -0.392, -0.435
CC(O)=CC=CCC(C)C: CC(=O)CC=CCC(C)C, -0.275, -0.304
C=C(O)CC=CCC(C)C: CC(=O)CC=CCC(C)C, -0.481, -0.511
CC(=O)C=CCCC(C)C: CC(=O)CC=CCC(C)C, 0.066, 0.044
C=C(O)C=CCCC(N)=O: CC(=O)CC=CCC(N)=O, -0.474, -0.491
C=C(O)CC=CC=C(N)O: CC(=O)CC=CCC(N)=O, -1.389, -1.399
CC(=O)CC=CCC(=N)O: CC(=O)CC=CCC(N)=O, -0.561, -0.607
CC(=O)CC=CC=C(N)O: CC(=O)CC=CCC(N)=O, -0.909, -0.884
C=C(O)C=CCCCN: CC(=O)CC=CCCN, -0.452, -0.432
CC(O)=CC=CCCN: CC(=O)CC=CCCN, -0.280, -0.261
CC(=O)C=CCCCN: CC(=O)CC=CCCN, 0.021, 0.045
C=C(O)CC=CCCN: CC(=O)CC=CCCN, -0.537, -0.522
CC(O)=CC=CCCc1ccccc1: CC(=O)CC=CCCc1ccccc1, -0.297, -0.320
C=C(O)CC=CCCc1ccccc1: CC(=O)CC=CCCc1ccccc1, -0.502, -0.524
C=C(O)C=CCCCc1ccccc1: CC(=O)CC=CCCc1ccccc1, -0.437, -0.450
CC(=O)C=CCCCc1ccccc1: CC(=O)CC=CCCc1ccccc1, 0.047, 0.039
CC(=O)NCC=CC=C(C)O: CC(=O)CC=CCNC(C)=O, -0.331, -0.310
CC(O)=CC=CCN=C(C)O: CC(=O)CC=CCNC(C)=O, -0.894, -0.864
CC(=O)CC=CCN=C(C)O: CC(=O)CC=CCNC(C)=O, -0.612, -0.624
C=C(O)NCC=CCC(C)=O: CC(=O)CC=CCNC(C)=O, -1.177, -1.120
C=C(O)OCCC=CC(C)=O: CC(=O)CC=CCOC(C)=O, -1.055, -1.058
C=C(O)CC=CCOC(=C)O: CC(=O)CC=CCOC(C)=O, -1.649, -1.651
C=C(O)C=CCCOC(C)=O: CC(=O)CC=CCOC(C)=O, -0.367, -0.361
C=C(O)OCC=CC=C(C)O: CC(=O)CC=CCOC(C)=O, -1.409, -1.425